# Calculated enthalpies of isomers (gas phase, 298.15 K)

## C14H19BrN4O5 (±1.4 kJ/mol)

isomer,ΔH relative to the lowest isomer listed (kJ/mol)
COC(=O)[C@@H]1[C@H](C(=O)Nc2noc(Br)n2)C[C@@]2(CNO)CCC[C@@H]12,0
COC(=O)[C@@H]1[C@@H](C(=O)Nc2noc(Br)n2)C[C@]2(CNO)CCC[C@H]12,13
COC(=O)[C@@H]1[C@@H](C(=O)Nc2noc(Br)n2)C[C@]2(CNO)CCC[C@@H]12,45
COC(=O)[C@@H]1[C@H](C(=O)Nc2noc(Br)n2)C[C@]2(CNO)CCC[C@@H]12,58

## C11H19F3O6S (±1.3 kJ/mol)

isomer,ΔH relative to the lowest isomer listed (kJ/mol)
CC(C)[C@@]1(OCCO)[C@H](O)[C@H](S(C)(=O)=O)[C@H]1OC(F)(F)F,0
CC(C)[C@@]1(OCCO)[C@H](O)[C@@H](S(C)(=O)=O)[C@@H]1OC(F)(F)F,7
CC(C)[C@@]1(OCCO)[C@@H](O)[C@@H](S(C)(=O)=O)[C@@H]1OC(F)(F)F,15
CC(C)[C@@]1(OCCO)[C@@H](O)[C@H](S(C)(=O)=O)[C@@H]1OC(F)(F)F,26

## C8H10O3 (±0.9 kJ/mol)

isomer,ΔH relative to the lowest isomer listed (kJ/mol)
C#C[C@@H]1CO[C@@H](OC(C)=O)C1,0
C#C[C@@H]1CO[C@H](OC(C)=O)C1,1

## C6H13N3O2S (±2 kJ/mol)

isomer,ΔH relative to the lowest isomer listed (kJ/mol)
CSCNC(=O)[C@@H](N)NC(C)=O,0
NN[C@@H]1NCC[C@@H](C(=O)O)CS1,156
CN(C)[C@@](N)(C#N)CS(C)(=O)=O,204
CN(C)C[C@@](N)(C#N)S(C)(=O)=O,210

## C8H10N2O (±2 kJ/mol)

isomer,ΔH relative to the lowest isomer listed (kJ/mol)
CC(C)C(=O)c1cnccn1,0
CN(C)c1cc(C=O)ccn1,21
NC/C(=N\O)c1ccccc1,122

## C10H6N2 (±0.9 kJ/mol)

isomer,ΔH relative to the lowest isomer listed (kJ/mol)
N#C/C=C/c1ccc(C#N)cc1,0
N#C/C=C\c1ccc(C#N)cc1,1

## C9H13NO (±0.9 kJ/mol)

isomer,ΔH relative to the lowest isomer listed (kJ/mol)
C=C[C@@H]1CCC=C[C@H]1C(N)=O,0
C=C[C@@H]1CCC=C[C@@H]1C(N)=O,3

## C6H7FO4 (±2 kJ/mol)

isomer,ΔH relative to the lowest isomer listed (kJ/mol)
COC(=O)[C@@H]1C[C@@H](F)OC1=O,0
CC(=O)OCC(=O)/C=C(\O)F,35
COC(=O)/C(O)=C/C(=O)CF,94